## Bond strengths (computed, isolated molecules, 298.15 K, from a machine-learned potential, ±0.02 eV)

### NCc1ccccc1S

bond	radicals formed	bond dissociation enthalpy (eV)
C-H	NCc1ccc[c]c1S + [H]	4.910
C-H	NCc1c[c]ccc1S + [H]	4.906
C-H	NCc1cc[c]cc1S + [H]	4.889
C-H	NCc1[c]cccc1S + [H]	4.865
N-H	[NH]Cc1ccccc1S + [H]	4.401
C-C	[CH2]N + Sc1[c]cccc1	4.226
C-S	NCc1[c]cccc1 + [SH]	3.887
C-H	N[CH]c1ccccc1S + [H]	3.560
S-H	NCc1ccccc1[S] + [H]	3.538
C-N	[NH2] + [CH2]c1ccccc1S	3.245

### COc1ccc(C2C=CC=C2)cc1

bond	radicals formed	bond dissociation enthalpy (eV)
C-H	COc1ccc(C2[C]=CC=C2)cc1 + [H]	5.051
C-H	COc1ccc(C2C=[C]C=C2)cc1 + [H]	5.000
C-H	COc1[c]cc(C2C=CC=C2)cc1 + [H]	4.878
C-H	COc1c[c]c(C2C=CC=C2)cc1 + [H]	4.876
C-O	C[O] + [c]1ccc(C2C=CC=C2)cc1	4.413
C-H	[CH2]Oc1ccc(C2C=CC=C2)cc1 + [H]	4.229
C-C	COc1cc[c]cc1 + [CH]1C=CC=C1	3.683
C-H	COc1ccc([C]2C=CC=C2)cc1 + [H]	3.121
C-O	[CH3] + [O]c1ccc(C2C=CC=C2)cc1	2.755